**Computed enthalpies of isomers (isolated molecules, 298.15 K)**

C6H11ClS2 (±0.4 kcal/mol)

{"isomer": "C=CCCSSCCCl", "relative_enthalpy_kcal_per_mol": 0.0}
{"isomer": "ClCCSSCC1CC1", "relative_enthalpy_kcal_per_mol": 5.3}

C9H10S2 (±0.2 kcal/mol)

{"isomer": "C=CCS/C=C\\c1cccs1", "relative_enthalpy_kcal_per_mol": 0.0}
{"isomer": "C=CCS/C=C/c1cccs1", "relative_enthalpy_kcal_per_mol": 0.1}

C17H19N (±0.8 kcal/mol)

{"isomer": "c1ccc(C2CCN(c3ccccc3)CC2)cc1", "relative_enthalpy_kcal_per_mol": 0.0}
{"isomer": "CC(C)(C)c1cccc(/C=C/c2ccncc2)c1", "relative_enthalpy_kcal_per_mol": 3.9}
{"isomer": "Nc1ccc([C@H]2CC[C@@H]2Cc2ccccc2)cc1", "relative_enthalpy_kcal_per_mol": 7.8}
{"isomer": "c1ccc2c(C[C@]34CC[C@H]3CNC4)cccc2c1", "relative_enthalpy_kcal_per_mol": 11.7}
{"isomer": "CN(C)c1cccc(/C=C/Cc2ccccc2)c1", "relative_enthalpy_kcal_per_mol": 17.4}
{"isomer": "C=C[C@@H](C[C@@H](C=C)C(=C)C)c1ccc(C#N)cc1", "relative_enthalpy_kcal_per_mol": 40.3}